Distorted molecules, computed positions (Å) and forces (eV/Å, ±0.009). Atoms in the order of the SMILES, hydrogens last

C#CC1=C[C@H]1[C@H]1CO1

Energy above the relaxed shape: 0.31 eV

| atom | x (Å) | y (Å) | z (Å) | Fx (eV/Å) | Fy (eV/Å) | Fz (eV/Å) |
| --- | --- | --- | --- | --- | --- | --- |
| C1 | -1.82 | -2.88 | -0.54 | 0.01 | 0.06 | 0.03 |
| C2 | -1.55 | -1.80 | -0.08 | -0.06 | -0.03 | -0.06 |
| C3 | -1.20 | -0.54 | 0.42 | -0.35 | -1.11 | 0.42 |
| C4 | -1.27 | 0.39 | 1.32 | -0.49 | -0.44 | 1.18 |
| C5 | -0.36 | 0.64 | 0.22 | -1.24 | 3.60 | -3.81 |
| C6 | 1.09 | 0.68 | 0.27 | 1.26 | -0.63 | 0.75 |
| C7 | 1.95 | 1.09 | -0.84 | -0.13 | -0.01 | -0.06 |
| O8 | 1.74 | 1.95 | 0.28 | -0.18 | -0.02 | 0.00 |
| H9 | -2.07 | -3.83 | -0.93 | 0.00 | -0.01 | 0.00 |
| H10 | -1.66 | 0.74 | 2.26 | -0.03 | 0.02 | -0.04 |
| H11 | -0.75 | 1.41 | -0.61 | 0.89 | -1.43 | 1.55 |
| H12 | 1.48 | -0.03 | 0.99 | 0.36 | 0.00 | 0.02 |
| H13 | 1.49 | 1.42 | -1.76 | -0.01 | 0.01 | 0.01 |
| H14 | 2.95 | 0.68 | -0.92 | -0.03 | -0.01 | 0.02 |

Cc1ccc([C@H]2C[C@H]2C(C)(C)C)cc1

Energy above the relaxed shape: 1.64 eV

| atom | x (Å) | y (Å) | z (Å) | Fx (eV/Å) | Fy (eV/Å) | Fz (eV/Å) |
| --- | --- | --- | --- | --- | --- | --- |
| C1 | 2.52 | 4.03 | 0.45 | -0.99 | -1.91 | 3.23 |
| C2 | 1.42 | 2.90 | 0.30 | 0.15 | 2.27 | -1.29 |
| C3 | 0.81 | 2.31 | 1.41 | 2.13 | 1.64 | 0.61 |
| C4 | -0.19 | 1.44 | 1.29 | -1.79 | -2.27 | -0.53 |
| C5 | -0.68 | 1.08 | 0.00 | -2.10 | -0.73 | 2.60 |
| C6 | -1.88 | 0.17 | -0.03 | 3.58 | -1.97 | -2.57 |
| C7 | -2.13 | -0.63 | -1.30 | -0.55 | -0.09 | -1.61 |
| C8 | -1.72 | -1.38 | -0.09 | 1.71 | 0.81 | 0.37 |
| C9 | -0.43 | -2.21 | 0.04 | 0.63 | 3.02 | 0.91 |
| C10 | -0.70 | -3.51 | -0.56 | -0.02 | -3.32 | 3.61 |
| C11 | 0.07 | -2.25 | 1.57 | -4.49 | 0.39 | -0.90 |
| C12 | 0.71 | -1.63 | -0.74 | 2.80 | 0.01 | -1.84 |
| C13 | -0.21 | 1.73 | -1.08 | 1.94 | 1.36 | -1.29 |
| C14 | 0.85 | 2.66 | -0.96 | 0.18 | -0.69 | 0.86 |
| H15 | 2.15 | 5.01 | 0.84 | 0.04 | -0.90 | -0.33 |
| H16 | 3.32 | 3.64 | 1.15 | -0.97 | 0.56 | -0.56 |
| H17 | 3.00 | 4.15 | -0.45 | 1.00 | 0.52 | -2.39 |
| H18 | 1.18 | 2.60 | 2.37 | 0.04 | -0.13 | 0.32 |
| H19 | -0.61 | 0.89 | 2.15 | 0.18 | 0.57 | -0.43 |
| H20 | -2.70 | 0.46 | 0.47 | -2.44 | 1.14 | 1.64 |
| H21 | -3.20 | -0.76 | -1.63 | 1.51 | 0.29 | 0.13 |
| H22 | -1.33 | -0.56 | -2.11 | -1.47 | 0.02 | 1.15 |
| H23 | -2.49 | -1.85 | 0.43 | -1.42 | -0.78 | 0.75 |
| H24 | -1.50 | -3.99 | 0.05 | 0.13 | 0.05 | -0.39 |
| H25 | 0.14 | -4.23 | -0.45 | -0.20 | 0.58 | -0.21 |
| H26 | -1.03 | -3.53 | -1.53 | -0.67 | 0.44 | -2.53 |
| H27 | 0.36 | -1.27 | 2.01 | -0.41 | -0.42 | -0.55 |
| H28 | -0.85 | -2.70 | 2.12 | 1.72 | 0.81 | -0.38 |
| H29 | 0.86 | -2.90 | 1.62 | 1.98 | -1.70 | 0.29 |
| H30 | 0.61 | -1.51 | -1.86 | -0.61 | -0.30 | 0.94 |
| H31 | 1.08 | -0.67 | -0.42 | -0.09 | 0.09 | 0.40 |
| H32 | 1.60 | -2.34 | -0.69 | -0.99 | 0.74 | 0.20 |
| H33 | -0.47 | 1.54 | -2.09 | -0.78 | -0.34 | -0.40 |
| H34 | 1.21 | 3.10 | -1.88 | 0.24 | 0.27 | 0.20 |

CC(=O)/C=C/C=C/C=C/C=O

Energy above the relaxed shape: 4.57 eV

| atom | x (Å) | y (Å) | z (Å) | Fx (eV/Å) | Fy (eV/Å) | Fz (eV/Å) |
| --- | --- | --- | --- | --- | --- | --- |
| C1 | 2.38 | -0.96 | -3.26 | -3.09 | 3.58 | 3.19 |
| C2 | 2.20 | -2.07 | -2.32 | -2.64 | 1.34 | 2.39 |
| O3 | 2.66 | -3.15 | -2.44 | 1.53 | -2.43 | -0.76 |
| C4 | 1.29 | -1.85 | -1.10 | -0.61 | -1.26 | 1.21 |
| C5 | 0.65 | -0.76 | -0.76 | -0.37 | 6.44 | -1.91 |
| C6 | -0.27 | -0.40 | 0.36 | 6.99 | -17.13 | -2.53 |
| C7 | -0.67 | 0.65 | 0.71 | -7.83 | 13.24 | 4.07 |
| C8 | -1.63 | 0.80 | 1.87 | 1.02 | 8.39 | -2.48 |
| C9 | -2.13 | 2.16 | 2.23 | 1.26 | -8.43 | 1.71 |
| C10 | -2.85 | 2.27 | 3.45 | -6.51 | 1.96 | 2.63 |
| O11 | -3.59 | 3.32 | 3.82 | 4.03 | -4.06 | -1.66 |
| H12 | 2.81 | -0.10 | -2.66 | 0.09 | -1.01 | -0.87 |
| H13 | 1.37 | -0.48 | -3.55 | 1.60 | -1.24 | -0.05 |
| H14 | 2.97 | -1.30 | -3.99 | 1.99 | -0.64 | -3.00 |
| H15 | 1.00 | -2.64 | -0.36 | 1.02 | -0.13 | -1.34 |
| H16 | 0.84 | 0.31 | -1.38 | -0.37 | -2.92 | 1.20 |
| H17 | -0.34 | -1.37 | 1.07 | -0.41 | 2.07 | -1.30 |
| H18 | -0.66 | 1.51 | 0.02 | 0.44 | -0.13 | 0.51 |
| H19 | -1.69 | 0.06 | 2.53 | -0.67 | -3.24 | 2.73 |
| H20 | -1.96 | 2.96 | 1.70 | 0.86 | 3.73 | -2.79 |
| H21 | -3.24 | 1.27 | 4.00 | 1.66 | 1.88 | -0.96 |

CS[C@H](N[S@](C)=O)C(=O)O

Energy above the relaxed shape: 1.64 eV

| atom | x (Å) | y (Å) | z (Å) | Fx (eV/Å) | Fy (eV/Å) | Fz (eV/Å) |
| --- | --- | --- | --- | --- | --- | --- |
| C1 | 2.65 | -0.85 | -0.96 | 0.42 | 0.60 | -2.50 |
| S2 | 2.21 | 0.82 | -0.47 | 0.10 | 0.36 | 0.11 |
| C3 | 0.84 | 0.47 | 0.67 | -0.61 | -3.95 | -6.20 |
| N4 | -0.29 | -0.18 | -0.25 | -0.96 | 3.17 | -0.57 |
| S5 | -1.55 | -0.93 | 0.72 | -0.98 | 2.75 | -1.41 |
| C6 | -2.60 | -1.24 | -0.79 | 3.72 | -1.55 | -0.14 |
| O7 | -2.34 | 0.13 | 1.43 | 0.94 | -1.33 | -0.25 |
| C8 | 0.47 | 1.62 | 1.34 | -1.63 | 2.81 | 3.76 |
| O9 | 0.70 | 1.73 | 2.53 | 0.09 | 0.46 | -0.38 |
| O10 | -0.21 | 2.53 | 0.64 | -0.20 | 2.10 | 1.65 |
| H11 | 3.04 | -1.40 | -0.16 | 0.39 | -0.89 | 1.41 |
| H12 | 3.54 | -0.72 | -1.69 | -1.56 | -0.16 | 0.91 |
| H13 | 1.80 | -1.37 | -1.44 | 0.69 | 0.39 | 0.27 |
| H14 | 1.04 | -0.42 | 1.16 | 0.92 | -0.78 | 2.11 |
| H15 | -0.75 | 0.67 | -0.88 | 1.29 | -2.63 | 2.03 |
| H16 | -3.42 | -1.69 | -0.34 | -1.76 | -0.99 | 0.26 |
| H17 | -2.82 | -0.34 | -1.30 | -0.26 | 1.24 | -0.19 |
| H18 | -1.98 | -1.91 | -1.48 | -1.18 | 0.65 | 1.01 |
| H19 | -0.42 | 3.30 | 1.31 | 0.59 | -2.26 | -1.87 |

CS/C=C\C[S@](C)=O

Energy above the relaxed shape: 0.55 eV

| atom | x (Å) | y (Å) | z (Å) | Fx (eV/Å) | Fy (eV/Å) | Fz (eV/Å) |
| --- | --- | --- | --- | --- | --- | --- |
| C1 | 0.98 | -1.57 | -2.69 | 0.02 | 0.03 | -0.01 |
| S2 | 0.43 | -0.09 | -1.82 | -0.01 | 0.01 | -0.05 |
| C3 | -0.67 | -0.81 | -0.66 | 0.05 | 0.30 | 0.05 |
| C4 | -1.32 | -0.14 | 0.29 | -0.88 | 1.09 | 0.31 |
| C5 | -1.30 | 1.39 | 0.53 | 8.27 | -4.06 | -1.32 |
| S6 | -0.41 | 1.71 | 2.13 | -0.63 | 0.31 | 0.03 |
| C7 | 1.16 | 0.90 | 1.83 | -0.18 | -0.13 | -0.34 |
| O8 | -1.13 | 0.90 | 3.15 | 0.06 | -0.05 | 0.11 |
| H9 | 1.65 | -1.24 | -3.47 | -0.01 | -0.01 | 0.01 |
| H10 | 1.51 | -2.23 | -2.02 | 0.00 | -0.01 | 0.00 |
| H11 | 0.13 | -2.09 | -3.14 | -0.01 | 0.00 | -0.01 |
| H12 | -0.81 | -1.88 | -0.77 | 0.06 | 0.00 | 0.09 |
| H13 | -1.97 | -0.68 | 0.96 | 0.02 | -0.15 | -0.02 |
| H14 | -2.15 | 1.81 | 0.58 | -5.53 | 2.76 | 0.33 |
| H15 | -0.58 | 1.83 | -0.25 | -1.21 | -0.13 | 0.79 |
| H16 | 0.98 | -0.15 | 1.59 | 0.03 | 0.00 | -0.01 |
| H17 | 1.67 | 1.40 | 1.01 | 0.02 | 0.00 | -0.01 |
| H18 | 1.72 | 0.99 | 2.75 | -0.08 | 0.05 | 0.03 |

Cc1ccc(C[C@H](C=O)[C@@H]2CO2)cc1

Energy above the relaxed shape: 2.09 eV

| atom | x (Å) | y (Å) | z (Å) | Fx (eV/Å) | Fy (eV/Å) | Fz (eV/Å) |
| --- | --- | --- | --- | --- | --- | --- |
| C1 | -0.67 | 2.97 | -2.90 | 5.26 | -2.94 | 0.72 |
| C2 | -0.62 | 1.73 | -1.95 | 0.75 | 2.04 | -4.60 |
| C3 | -0.02 | 0.59 | -2.31 | 0.19 | -3.84 | -0.33 |
| C4 | -0.14 | -0.68 | -1.57 | -1.97 | 7.80 | 0.57 |
| C5 | -0.76 | -0.53 | -0.38 | -1.32 | 1.05 | 2.32 |
| C6 | -0.76 | -1.70 | 0.58 | -0.30 | 2.20 | 2.23 |
| C7 | 0.56 | -1.86 | 1.33 | 0.91 | 1.40 | -0.24 |
| C8 | 0.66 | -3.09 | 2.15 | -2.06 | -1.70 | -0.08 |
| O9 | -0.26 | -3.93 | 2.23 | 2.23 | 1.72 | 0.02 |
| C10 | 0.90 | -0.66 | 2.25 | 0.10 | -1.37 | -0.46 |
| C11 | 1.68 | 0.45 | 1.81 | 1.65 | -1.45 | -2.28 |
| O12 | 2.31 | -0.55 | 2.65 | -1.22 | 0.04 | -0.16 |
| C13 | -1.36 | 0.80 | 0.03 | 0.80 | -6.88 | 2.19 |
| C14 | -1.32 | 1.77 | -0.83 | -1.97 | 4.01 | 2.46 |
| H15 | -1.36 | 2.96 | -3.62 | -3.23 | -0.33 | -2.25 |
| H16 | 0.30 | 2.94 | -3.53 | -1.11 | 0.11 | 0.97 |
| H17 | -0.64 | 3.87 | -2.41 | -0.17 | 1.95 | 1.35 |
| H18 | 0.41 | 0.47 | -3.26 | 0.72 | 0.37 | -0.90 |
| H19 | 0.37 | -1.46 | -1.84 | 2.39 | -4.37 | -1.59 |
| H20 | -1.53 | -1.57 | 1.39 | 0.31 | -0.11 | -0.85 |
| H21 | -0.98 | -2.59 | 0.10 | -0.45 | -1.75 | -0.99 |
| H22 | 1.41 | -1.83 | 0.62 | -0.27 | -0.36 | 0.12 |
| H23 | 1.61 | -3.16 | 2.68 | -0.03 | -0.45 | 0.28 |
| H24 | 0.19 | -0.47 | 3.03 | -0.28 | -0.01 | 0.60 |
| H25 | 1.55 | 1.36 | 2.27 | -0.22 | 2.01 | 0.86 |
| H26 | 2.10 | 0.45 | 0.77 | -0.61 | 0.14 | 1.01 |
| H27 | -1.83 | 0.77 | 1.03 | 0.18 | 0.47 | -0.88 |
| H28 | -1.75 | 2.71 | -0.53 | -0.29 | 0.24 | -0.09 |

CN(/C=C\C(N)=O)C[Si](C)(C)C

Energy above the relaxed shape: 0.43 eV

| atom | x (Å) | y (Å) | z (Å) | Fx (eV/Å) | Fy (eV/Å) | Fz (eV/Å) |
| --- | --- | --- | --- | --- | --- | --- |
| C1 | -2.09 | -0.32 | 1.68 | -0.84 | -1.49 | 0.63 |
| N2 | -1.19 | 0.51 | 0.99 | 2.08 | 2.12 | 0.05 |
| C3 | -0.48 | 1.45 | 1.73 | -1.86 | -1.96 | -0.73 |
| C4 | 0.54 | 2.25 | 1.43 | 1.93 | 1.58 | -0.74 |
| C5 | 1.48 | 2.30 | 0.26 | -0.64 | -2.09 | -0.88 |
| N6 | 2.31 | 3.38 | 0.21 | -1.48 | 0.40 | 2.14 |
| O7 | 1.59 | 1.39 | -0.59 | 0.04 | 1.51 | 1.34 |
| C8 | -1.03 | 0.31 | -0.46 | -0.02 | -1.47 | 1.11 |
| Si9 | 0.01 | -1.25 | -0.95 | -1.40 | 0.25 | 0.61 |
| C10 | 1.22 | -1.65 | 0.38 | 1.00 | 0.38 | 1.51 |
| C11 | -1.23 | -2.70 | -1.05 | 0.19 | 0.40 | -1.10 |
| C12 | 0.76 | -0.95 | -2.61 | 1.31 | -0.25 | 0.66 |
| H13 | -2.28 | 0.07 | 2.69 | 0.02 | -0.10 | -0.19 |
| H14 | -1.74 | -1.37 | 1.77 | 0.08 | 0.38 | 0.13 |
| H15 | -3.03 | -0.39 | 1.15 | -0.31 | 0.18 | -0.08 |
| H16 | -0.90 | 1.54 | 2.73 | 0.12 | 0.06 | -0.07 |
| H17 | 0.78 | 3.00 | 2.19 | -0.08 | -0.29 | -0.14 |
| H18 | 2.02 | 4.22 | 0.69 | 0.20 | -0.29 | -0.10 |
| H19 | 2.86 | 3.49 | -0.57 | 1.12 | 0.07 | -1.76 |
| H20 | -2.04 | 0.19 | -0.83 | -0.38 | 0.05 | -0.37 |
| H21 | -0.57 | 1.16 | -0.86 | 0.35 | 1.05 | -0.52 |
| H22 | 1.98 | -0.84 | 0.50 | -0.59 | -0.66 | -0.30 |
| H23 | 0.76 | -1.75 | 1.40 | 0.19 | -0.01 | -1.09 |
| H24 | 1.76 | -2.59 | 0.17 | -0.15 | 0.21 | 0.05 |
| H25 | -0.65 | -3.58 | -1.42 | -0.60 | 0.30 | 0.31 |
| H26 | -2.03 | -2.46 | -1.81 | 0.70 | -0.35 | 0.64 |
| H27 | -1.72 | -2.93 | -0.10 | 0.18 | -0.08 | -0.11 |
| H28 | 1.31 | -1.85 | -2.92 | -0.21 | 0.23 | -0.17 |
| H29 | 1.47 | -0.11 | -2.55 | -0.14 | -0.21 | 0.08 |
| H30 | 0.02 | -0.69 | -3.31 | -0.80 | 0.09 | -0.92 |

C[C@H](C#N)C(C)(C)C

Energy above the relaxed shape: 3.93 eV

| atom | x (Å) | y (Å) | z (Å) | Fx (eV/Å) | Fy (eV/Å) | Fz (eV/Å) |
| --- | --- | --- | --- | --- | --- | --- |
| C1 | 1.09 | -1.83 | 0.33 | -3.14 | -0.33 | -0.19 |
| C2 | 0.03 | -0.89 | 0.70 | -4.24 | 4.40 | 3.43 |
| C3 | -1.45 | -1.45 | 0.61 | 11.04 | 6.47 | 2.15 |
| N4 | -2.21 | -2.20 | 0.42 | -8.38 | -7.07 | -1.89 |
| C5 | -0.18 | 0.59 | -0.05 | 8.95 | -6.65 | -2.45 |
| C6 | -1.11 | 1.31 | 0.60 | -7.83 | 5.50 | -3.34 |
| C7 | 1.30 | 1.30 | 0.12 | -1.94 | -0.27 | -3.77 |
| C8 | -0.33 | 0.15 | -1.56 | -4.33 | 3.31 | 0.86 |
| H9 | 1.11 | -2.11 | -0.65 | -0.95 | -0.85 | -3.01 |
| H10 | 1.95 | -1.38 | 0.35 | 4.76 | 2.42 | 1.18 |
| H11 | 1.07 | -2.71 | 0.86 | 0.06 | -1.88 | 1.64 |
| H12 | 0.15 | -0.45 | 1.86 | -0.22 | -1.81 | -2.70 |
| H13 | -2.18 | 1.00 | 0.34 | 1.15 | -0.40 | 0.68 |
| H14 | -1.26 | 2.35 | -0.01 | 0.77 | -1.78 | 1.47 |
| H15 | -1.13 | 1.58 | 1.58 | 0.78 | 0.21 | 2.62 |
| H16 | 1.47 | 1.46 | 1.13 | 0.75 | 0.00 | 1.95 |
| H17 | 1.21 | 2.31 | -0.36 | 0.13 | -0.85 | 0.38 |
| H18 | 2.08 | 0.73 | -0.46 | -0.73 | 0.54 | 1.06 |
| H19 | -1.34 | -0.43 | -1.73 | 1.98 | 0.97 | 0.41 |
| H20 | -0.52 | 1.20 | -1.98 | 0.42 | -1.66 | -0.45 |
| H21 | 0.46 | -0.36 | -2.04 | 0.96 | -0.28 | -0.02 |